Computed conformers of CP(C)N(CO)C(=O)O (isolated molecules, atoms numbered as in the SMILES, hydrogens last, ±0.4 kJ/mol):

conformer: shape | relative energy (kJ/mol)
1: C1-P2-N4-C5 44°; P2-N4-C5-O6 -99°; N4-C5-O6-H18 -69°; P2-N4-C7-O8 167°; N4-C7-O9-H19 179°; hydrogen bond O6-H···O8 2.25 Å | 0.0
2: C1-P2-N4-C5 135°; P2-N4-C5-O6 97°; N4-C5-O6-H18 73°; P2-N4-C7-O8 10°; N4-C7-O9-H19 -179° | 0.5
3: C1-P2-N4-C5 -57°; P2-N4-C5-O6 -98°; N4-C5-O6-H18 -70°; P2-N4-C7-O8 169°; N4-C7-O9-H19 2°; hydrogen bond O6-H···O8 2.25 Å | 2.0
4: C1-P2-N4-C5 140°; P2-N4-C5-O6 83°; N4-C5-O6-H18 179°; P2-N4-C7-O8 7°; N4-C7-O9-H19 180° | 12.5